Torsional profiles, calculated (isolated molecules, the rest relaxed at each angle, atoms numbered as in the SMILES, hydrogens last, ±0.4 kJ/mol)

C#CCCOC:

C2-C3-C4-O5 angle (degrees): energy (kJ/mol)
-150: 6
-120: 14
-90: 8
-60: 5
-30: 17
0: 27
30: 17
60: 5
90: 8
120: 14
150: 6
180: 0

c1csc([C@H]2CC[C@@H]([C@@H]3CO3)CC2)c1:

S3-C4-C5-C6 angle (degrees): energy (kJ/mol)
-150: 5
-120: 5
-90: 2
-60: 0
-30: 2
0: 5
30: 4
60: 3
90: 2
120: 2
150: 2
180: 2

FC(F)(F)c1cccnc1:

F1-C2-C5-C6 angle (degrees): energy (kJ/mol)
-150: 0
-120: 0
-90: 0
-60: 0
-30: 0
0: 0
30: 0
60: 0
90: 0
120: 0
150: 0
180: 0